## Calculated reaction enthalpies from bond strengths (gas phase, 298.15 K, bond dissociation enthalpies in kJ/mol, from a machine-learned potential, ±1.9 kJ/mol)

N#CCC1=CC1 + OO (hydrogen peroxide) -> N#CCC1=C(O)C1 + O (water); broken C-H in N#CCC1=CC1 462.4, O-O in OO (hydrogen peroxide) 209.5; formed C-O in N#CCC1=C(O)C1 445.9, H-O in O (water) 496.4; ΔH 671.9 - 942.3 = -270.4 kJ/mol